Computed conformers (isolated molecules, atoms numbered as in the SMILES, hydrogens last, machine-learned potential, ±0.004 eV)

**C=CCC/C(=N\O)c1ccco1**

conformer	shape	relative energy (eV)
1	C1-C2-C3-C4 -116°; C2-C3-C4-C5 63°; C3-C4-C5-N6 81°; C5-N6-O7-H20 177°; C4-C5-C8-C9 174°	0.000
2	C1-C2-C3-C4 117°; C2-C3-C4-C5 180°; C3-C4-C5-N6 -87°; C5-N6-O7-H20 -179°; C4-C5-C8-C9 180°	0.004
3	C1-C2-C3-C4 -116°; C2-C3-C4-C5 -179°; C3-C4-C5-N6 -87°; C5-N6-O7-H20 -179°; C4-C5-C8-C9 180°	0.006
4	C1-C2-C3-C4 -119°; C2-C3-C4-C5 60°; C3-C4-C5-N6 -105°; C5-N6-O7-H20 -179°; C4-C5-C8-C9 -167°	0.009
5	C1-C2-C3-C4 -117°; C2-C3-C4-C5 -178°; C3-C4-C5-N6 -85°; C5-N6-O7-H20 -178°; C4-C5-C8-C9 0°	0.025

**C=CCC/C(Br)=N/O**

conformer	shape	relative energy (eV)
1	C1-C2-C3-C4 116°; C2-C3-C4-C5 -61°; C3-C4-C5-Br6 -63°; C5-N7-O8-H16 -180°	0.000
2	C1-C2-C3-C4 -118°; C2-C3-C4-C5 -61°; C3-C4-C5-Br6 -63°; C5-N7-O8-H16 -179°	0.013
3	C1-C2-C3-C4 118°; C2-C3-C4-C5 176°; C3-C4-C5-Br6 -68°; C5-N7-O8-H16 -179°	0.013
4	C1-C2-C3-C4 -117°; C2-C3-C4-C5 -179°; C3-C4-C5-Br6 -68°; C5-N7-O8-H16 -180°	0.015
5	C1-C2-C3-C4 5°; C2-C3-C4-C5 68°; C3-C4-C5-Br6 58°; C5-N7-O8-H16 -180°	0.032

**C=CCC/C(C#CC)=N/O**

conformer	shape	relative energy (eV)
1	C1-C2-C3-C4 -118°; C2-C3-C4-C5 63°; C3-C4-C5-C6 59°; C5-N9-O10-H21 -179°	0.000
2	C1-C2-C3-C4 -119°; C2-C3-C4-C5 -175°; C3-C4-C5-C6 64°; C5-N9-O10-H21 180°	0.004
3	C1-C2-C3-C4 -118°; C2-C3-C4-C5 -179°; C3-C4-C5-C6 -63°; C5-N9-O10-H21 -180°	0.006
4	C1-C2-C3-C4 -4°; C2-C3-C4-C5 -70°; C3-C4-C5-C6 -54°; C5-N9-O10-H21 180°	0.023
5	C1-C2-C3-C4 -119°; C2-C3-C4-C5 -178°; C3-C4-C5-C6 179°; C5-N9-O10-H21 -180°	0.029

**C=CCC/C(C#CC)=N\O**

conformer	shape	relative energy (eV)
1	C1-C2-C3-C4 118°; C2-C3-C4-C5 180°; C3-C4-C5-C6 93°; C5-N9-O10-H21 -178°	0.000
2	C1-C2-C3-C4 116°; C2-C3-C4-C5 178°; C3-C4-C5-C6 -93°; C5-N9-O10-H21 178°	0.004
3	C1-C2-C3-C4 -117°; C2-C3-C4-C5 63°; C3-C4-C5-C6 70°; C5-N9-O10-H21 -180°	0.005
4	C1-C2-C3-C4 114°; C2-C3-C4-C5 -64°; C3-C4-C5-C6 -68°; C5-N9-O10-H21 -180°	0.006
5	C1-C2-C3-C4 5°; C2-C3-C4-C5 68°; C3-C4-C5-C6 51°; C5-N9-O10-H21 179°	0.008